# Conformers of O/N=C/[C@H]1CCC[C@H]2O[C@H](Nc3cc4c(O)onc4cn3)N[C@H]2N1, calculated (isolated molecules, atoms numbered as in the SMILES, hydrogens last, machine-learned potential, ±0.4 kJ/mol)

conformer: shape | energy above the lowest (kJ/mol)
- 1: H25-O1-N2-C3 178°; N2-C3-C4-C5 -111°; O9-C10-N11-C12 79°; C10-N11-C12-C13 -25°; C14-C15-O16-H38 -180° | 0.0
- 2: H25-O1-N2-C3 -179°; N2-C3-C4-C5 -132°; O9-C10-N11-C12 154°; C10-N11-C12-C13 26°; C14-C15-O16-H38 0°; hydrogen bond N24-H···N2 2.18 Å | 7.4
- 3: H25-O1-N2-C3 -179°; N2-C3-C4-C5 107°; O9-C10-N11-C12 167°; C10-N11-C12-C13 30°; C14-C15-O16-H38 180° | 8.6
- 4: H25-O1-N2-C3 -179°; N2-C3-C4-C5 -133°; O9-C10-N11-C12 78°; C10-N11-C12-C13 -26°; C14-C15-O16-H38 -1°; hydrogen bond N24-H···N2 2.15 Å | 9.3
- 5: H25-O1-N2-C3 180°; N2-C3-C4-C5 -2°; O9-C10-N11-C12 76°; C10-N11-C12-C13 -25°; C14-C15-O16-H38 -180° | 14.8